## Computed geometry (isolated molecules, Å, at the energy minimum)

### C#C[C@@]1(Cl)[C@@H](S(=O)(=O)c2ccccc2)C[C@](Cl)([N+](=O)[O-])[C@]1(F)C#N, C14H9Cl2FN2O4S

33
C14H9Cl2FN2O4S
C -2.2583 0.6005 -2.1278
O 2.5664 -1.1775 -0.6866
N 0.4893 2.7426 2.7035
C -1.0956 -4.0287 1.5800
H 2.3944 1.8204 -0.8285
Cl -0.2261 3.5949 -2.1783
F -1.7216 3.1397 0.2033
H -2.5508 -4.0391 0.0006
C -0.5557 2.4708 0.3064
O 0.7188 4.9922 0.2780
H -1.2878 -2.4067 -1.4002
C 1.3438 1.6536 -1.0398
H -2.8617 0.4676 -2.9924
O 0.6426 -1.0518 -2.2598
Cl -1.5079 0.1502 1.4096
H 1.2135 0.5059 0.8215
C 0.1237 -3.5295 2.0308
S 1.1608 -1.0453 -0.9265
C -1.6087 -3.6396 0.3465
H 1.7911 -2.2401 1.5710
C 0.2997 -2.2355 0.0268
C 0.7476 0.5377 -0.1644
C -0.7272 0.9433 0.0150
C -0.9117 -2.7323 -0.4413
H 0.5213 -3.8461 2.9839
C 0.8346 -2.6279 1.2506
H 1.2282 1.3975 -2.0908
C -1.5567 0.7512 -1.1628
N 1.3597 4.0566 -0.1580
C 0.5197 2.9102 -0.7439
H -1.6449 -4.7304 2.1912
O 2.5695 3.9523 -0.1840
C -0.0102 2.6433 1.6662

Rotational constants (GHz): 0.384, 0.153, 0.148

### C#C[C@@]1(Cl)[C@H](S(=O)(=O)c2ccccc2)C[C@@](Cl)([N+](=O)[O-])[C@@]1(F)C#N, C14H9Cl2FN2O4S

33
C14H9Cl2FN2O4S
N -1.4042 0.9648 -3.3163
Cl -0.3708 -3.8206 -2.3987
C -0.8001 0.0616 -2.9230
H 2.0914 -0.4483 2.3569
C -1.3787 -2.1092 -0.5166
H 2.4521 3.8148 2.7040
H 1.9927 2.7548 -1.1676
O -2.1217 -2.2565 -4.0833
H 3.4850 1.5729 2.7931
H -1.4193 0.0681 -0.3598
C 1.6653 0.5437 2.3256
C 1.5773 1.7793 -1.1002
O 0.0344 -1.8773 2.1514
H 0.0420 4.0627 2.2191
C -0.0653 -1.0835 -2.3520
S -0.6622 -0.7124 1.7017
O -3.3536 -1.8079 -2.3527
C 0.3128 0.7035 2.0440
C 1.8494 2.9374 2.5157
C 0.5068 -0.6454 -0.9587
H -1.3500 2.0413 1.8121
O -2.0109 -0.4615 2.1117
F 0.9046 -1.4452 -3.2163
C 1.1036 0.6768 -1.0120
C -1.0562 -2.2593 -2.0034
H -2.4474 -2.1465 -0.3392
N -2.3060 -2.1046 -2.8934
Cl 1.7492 -1.8359 -0.4844
C 0.4913 3.0805 2.2408
C -0.2902 1.9575 2.0070
C -0.7663 -0.7687 -0.1011
C 2.4339 1.6756 2.5660
H -0.8889 -2.9120 0.0294

Rotational constants (GHz): 0.383, 0.154, 0.150

### CCC1(C(=O)N[C@@H]2C[C@@H](Cl)CCN[C@@H]2C#N)CC1, C13H20ClN3O

38
C13H20ClN3O
H -1.1078 -0.5405 -0.2020
H 1.9692 0.4899 -0.7577
H 1.4568 -3.9349 1.0659
H -3.4180 -2.9464 0.6475
H -1.5465 1.7232 -0.0146
H 0.0078 -4.9482 0.5699
C -0.0068 3.9770 -0.1373
H 2.0574 4.4898 0.1337
C 0.3320 0.8406 0.5169
H -2.0841 -3.6689 1.5470
C 1.2613 1.3079 -0.6223
H -1.7258 -3.9031 -0.8993
C 0.5946 -1.5795 0.2586
O 1.7647 -1.5062 0.6079
N -0.1228 1.5912 -2.8493
H 2.9565 2.4201 -0.5809
C -0.8413 1.7559 0.8246
H -1.4984 3.6903 1.3436
C 0.6477 -4.1007 0.3723
C 1.4712 3.8070 -0.4802
N 2.0134 2.4769 -0.2295
C 0.8767 -3.7050 -1.0478
C -0.0334 -2.8683 -0.1709
C 0.5044 1.4456 -1.8874
H -0.6236 3.6761 -0.9866
H 1.8377 -3.2788 -1.2896
Cl 0.4803 3.4636 2.5206
C -1.5244 -2.9486 -0.4098
C -0.5517 3.2290 1.0702
N -0.2001 -0.4743 0.2231
H 0.3955 -4.2753 -1.8283
H 0.9844 0.7590 1.3846
H -0.1773 5.0440 0.0073
H -2.1912 -1.9228 1.3940
H 1.5907 4.1144 -1.5260
H -1.8382 -2.1871 -1.1308
C -2.3546 -2.8620 0.8668
H -1.3563 1.3490 1.6957

Rotational constants (GHz): 0.675, 0.215, 0.200

### CCC1(C(=O)N[C@@H]2C[C@@H](Cl)CCN[C@H]2C#N)CC1, C13H20ClN3O

38
C13H20ClN3O
N 0.5921 0.2605 0.6907
N -1.3942 3.0057 1.7607
H -1.6345 -1.5862 -1.1306
H 4.3921 -0.3127 -0.1510
C -3.2852 -2.1100 0.1876
C 1.9372 2.0063 -2.1839
H -3.8503 -0.2054 -0.6354
C 3.1385 1.4339 0.0474
H 0.1484 -2.1631 0.5808
H 2.1340 -0.0635 -2.9173
H -1.8506 0.6771 -0.2942
H 4.6126 0.5516 1.3708
C -1.8233 -2.1636 -0.2298
H 3.7297 0.7393 -2.4931
C 2.6555 0.7140 -2.3820
Cl -1.4624 -3.8719 -0.6841
C 3.8742 0.2344 0.6360
C 0.8663 0.3477 -0.6368
C -1.8370 0.6040 0.7995
C 2.1259 1.0621 -1.0125
H 0.9391 2.0800 -2.5866
H 2.6678 2.0286 0.8366
C -0.6520 -0.2911 1.2077
H 1.1769 0.7654 1.3311
H -3.6684 0.8506 1.6484
H 2.5107 2.9208 -2.1569
C -1.5935 1.9546 1.3208
O 0.1056 -0.1187 -1.4768
H -4.8666 -0.7732 0.6898
C -0.8314 -1.7868 0.8666
N -3.0953 0.0844 1.3268
C -3.8362 -0.7029 0.3440
H 3.8656 2.1031 -0.4162
H -0.5747 -0.2162 2.2916
H -1.1282 -2.3180 1.7713
H 3.1917 -0.4617 1.1222
H -3.8789 -2.6231 -0.5692
H -3.4013 -2.6559 1.1258

Rotational constants (GHz): 0.500, 0.266, 0.206

### CCC1(C(=O)N[C@@H]2C[C@H](Cl)CCN[C@H]2C#N)CC1, C13H20ClN3O

38
C13H20ClN3O
H -0.0229 -3.0665 -1.4418
H 1.5784 0.7744 -0.8698
H -1.4597 -4.0248 -1.2660
C -0.8008 -1.0835 0.4752
H -0.1678 3.2653 1.0819
C -1.7811 -2.2384 -2.4117
H 3.3695 1.3772 0.3623
H 2.0003 3.5257 2.0095
H -3.1809 -1.8955 1.2765
H 1.8474 -0.2107 1.5466
C -2.7347 -2.6907 0.7007
C 1.5153 0.7876 1.2659
N 0.1181 3.1346 0.1232
C 2.4414 3.1827 1.0699
C -1.1019 -2.9937 -1.2725
H 1.5083 4.6446 -0.1748
C -1.5236 -3.3493 1.2718
N -0.7563 1.7493 -2.8968
H -2.8609 -2.2342 -2.2672
H 0.4043 -1.0908 -1.1744
C 1.4982 3.5593 -0.0726
H -1.3590 -4.3973 1.0697
H -1.5705 -2.7084 -3.3710
Cl 3.7369 1.4428 2.6594
C -1.3844 -2.4064 0.0921
C -0.2348 1.8040 -0.3171
H -1.4585 -1.1990 -2.4729
C 2.7339 1.6972 1.1886
H 0.8287 1.1240 2.0413
C 0.8164 0.6842 -0.0929
H -3.4056 -3.2889 0.1018
H 1.8486 3.1619 -1.0279
C -0.5605 1.8068 -1.7581
N 0.1963 -0.6092 -0.3198
H -1.1313 1.5038 0.2238
O -1.1639 -0.4684 1.4701
H 3.3865 3.7150 0.9535
H -1.1696 -2.9846 2.2236

Rotational constants (GHz): 0.560, 0.233, 0.185

### Cc1cc(C#Cc2ccccn2)cc2c1CNCC2, C17H16N2

35
C17H16N2
C -0.3412 1.9313 -1.0944
C -0.2689 0.5415 -1.0572
C 0.4068 -4.8351 1.4405
C -0.1847 2.6633 0.0854
H -1.6456 2.5790 -2.6533
C 0.1524 -6.1826 -0.9000
C -0.2281 4.1696 0.0655
H -0.3842 -0.0289 -1.9695
C 0.0388 -1.5546 0.1696
H 0.5003 -4.2483 2.3418
H 0.9240 4.1611 -2.2776
H 0.0477 -6.6908 -1.8498
H 0.3035 0.0941 2.2486
H -0.6671 3.3008 2.8548
H -0.0361 2.1186 -3.2008
H -0.5004 4.6242 -3.2213
H -0.7409 5.6785 -1.1853
C 0.1072 -2.7636 0.1720
C 0.4893 -6.2176 1.4615
C 0.3598 -6.9113 0.2659
H -0.8198 4.5315 0.9070
H 0.5149 2.1075 3.3891
C 0.1957 -4.1908 0.2167
C 0.2453 2.7734 2.5727
H 0.4167 -7.9891 0.2307
C 0.0565 1.9980 1.2992
C -0.0408 -0.1304 0.1422
C -0.1731 4.0888 -2.3317
H 1.0326 3.5212 2.4707
C 0.1211 0.6127 1.3169
H 0.6515 -6.7421 2.3923
N 0.0694 -4.8532 -0.9449
H 0.8000 4.5406 0.2151
C -0.5830 2.6310 -2.4080
N -0.8197 4.6717 -1.1644

Rotational constants (GHz): 1.117, 0.132, 0.119